**Effects of one substituent, computed (gas phase, 298.15 K, ±0.5 kcal/mol)**

Bond dissociation enthalpy

| substituent | molecule | product | bond dissociation enthalpy (kcal/mol) |
| --- | --- | --- | --- |
| H | Nc1cccnc1 (3-aminopyridine) | Nc1c[c]cnc1 + [H] | 112.7 |
| ethynyl | C#Cc1ncccc1N | C#Cc1nc[c]cc1N + [H] | 113.0 |
| hydroxymethyl | Nc1cccnc1CO | Nc1c[c]cnc1CO + [H] | 113.3 |
| acetamido | CC(=O)Nc1ncccc1N | CC(=O)Nc1nc[c]cc1N + [H] | 113.7 |
| fluoro | Nc1cccnc1F | Nc1c[c]cnc1F + [H] | 114.2 |

Deprotonation enthalpy

| substituent | molecule | product | deprotonation enthalpy (kcal/mol) |
| --- | --- | --- | --- |
| benzyl | O=C(OCC(F)(F)F)C(O)Cc1ccccc1 | O=C(OCC(F)(F)F)C([O-])Cc1ccccc1 | 358.9 |
| methyl | CC(O)C(=O)OCC(F)(F)F | CC([O-])C(=O)OCC(F)(F)F | 359.0 |
| cyclopropyl | O=C(OCC(F)(F)F)C(O)C1CC1 | O=C(OCC(F)(F)F)C([O-])C1CC1 | 359.8 |
| tert-butyl | CC(C)(C)C(O)C(=O)OCC(F)(F)F | CC(C)(C)C([O-])C(=O)OCC(F)(F)F | 360.2 |
| isopropyl | CC(C)C(O)C(=O)OCC(F)(F)F | CC(C)C([O-])C(=O)OCC(F)(F)F | 361.3 |

Proton affinity

| substituent | molecule | product | proton affinity (kcal/mol) |
| --- | --- | --- | --- |
| methylsulfonyl | CS(=O)(=O)c1cccnc1N | CS(=O)(=O)c1ccc[nH+]c1N | 218.2 |
| methoxycarbonyl | COC(=O)c1cccnc1N | COC(=O)c1ccc[nH+]c1N | 226.0 |
| 4-fluorophenyl | Nc1ncccc1-c1ccc(F)cc1 | Nc1[nH+]cccc1-c1ccc(F)cc1 | 228.3 |
| 2-furyl | Nc1ncccc1-c1ccco1 | Nc1[nH+]cccc1-c1ccco1 | 229.5 |
| phenyl | Nc1ncccc1-c1ccccc1 | Nc1[nH+]cccc1-c1ccccc1 | 230.3 |